# Vibrations (computed, gas phase, harmonic)

## CCOCCO[C@@H]1CC[C@@H]2[C@@H](CCO)CCC[C@@H]2C1, C16H30O3

Harmonic vibrations (cm^-1): 14, 24, 34, 51, 66, 71, 90, 100, 122, 149, 170, 193, 217, 233, 251, 255, 264, 284, 296, 315, 338, 361, 380, 408, 432, 455, 471, 502, 532, 567, 604, 610, 707, 767, 780, 803, 818, 825, 852, 862, 876, 897, 916, 938, 941, 975, 985, 990, 1016, 1025, 1043, 1058, 1070, 1071, 1090, 1096, 1103, 1110, 1115, 1120, 1131, 1142, 1146, 1150, 1176, 1186, 1197, 1205, 1213, 1235, 1255, 1267, 1276, 1289, 1295, 1303, 1309, 1315, 1325, 1336, 1342, 1354, 1358, 1368, 1369, 1374, 1381, 1385, 1393, 1394, 1397, 1406, 1409, 1418, 1421, 1424, 1428, 1450, 1474, 1485, 1492, 1492, 1496, 1496, 1500, 1505, 1506, 1508, 1515, 1522, 1523, 2975, 2980, 2983, 2983, 2990, 2997, 3003, 3004, 3021, 3025, 3027, 3028, 3029, 3033, 3034, 3035, 3043, 3053, 3062, 3067, 3070, 3077, 3080, 3081, 3095, 3096, 3099, 3120, 3128, 3844
Zero-point energy: 12.219 eV
Entropy at 298.15 K (vibrations below 60 cm^-1 counted as 60): 619.2 J/(mol K)
Rotational constants (GHz): 0.705, 0.142, 0.138

## CCOCCOc1c(C(C)=O)ncn1C(=O)CP(C)C, C13H21N2O4P

Harmonic vibrations (cm^-1): 15, 28, 43, 58, 59, 72, 77, 93, 110, 115, 121, 131, 158, 193, 194, 206, 213, 224, 232, 260, 272, 274, 281, 306, 335, 355, 374, 398, 468, 498, 544, 566, 580, 591, 659, 682, 693, 706, 727, 739, 760, 784, 815, 825, 839, 841, 864, 886, 908, 934, 937, 945, 970, 1000, 1047, 1051, 1057, 1074, 1119, 1164, 1179, 1181, 1186, 1191, 1206, 1231, 1298, 1306, 1309, 1313, 1316, 1319, 1332, 1381, 1390, 1403, 1407, 1421, 1426, 1437, 1456, 1466, 1468, 1469, 1476, 1477, 1485, 1488, 1493, 1500, 1510, 1535, 1558, 1599, 1730, 1780, 2985, 3007, 3021, 3022, 3025, 3037, 3045, 3057, 3089, 3106, 3109, 3112, 3112, 3122, 3124, 3129, 3135, 3143, 3153, 3169, 3284
Zero-point energy: 9.124 eV
Entropy at 298.15 K (vibrations below 60 cm^-1 counted as 60): 666.4 J/(mol K)
Rotational constants (GHz): 0.460, 0.211, 0.165

## CCOCCc1c(C)ncnc1C, C10H16N2O

Harmonic vibrations (cm^-1): 35, 60, 71, 101, 115, 135, 146, 165, 208, 225, 253, 298, 320, 356, 435, 464, 471, 510, 552, 562, 596, 678, 780, 825, 836, 870, 914, 951, 977, 993, 998, 1023, 1060, 1067, 1081, 1113, 1155, 1176, 1183, 1192, 1224, 1257, 1285, 1290, 1308, 1319, 1370, 1389, 1402, 1406, 1414, 1437, 1453, 1473, 1478, 1494, 1494, 1497, 1498, 1506, 1510, 1518, 1537, 1605, 1616, 2979, 2987, 3016, 3020, 3043, 3044, 3050, 3062, 3107, 3110, 3120, 3132, 3135, 3160, 3162, 3182
Zero-point energy: 6.822 eV
Entropy at 298.15 K (vibrations below 60 cm^-1 counted as 60): 490.9 J/(mol K)
Rotational constants (GHz): 1.146, 0.530, 0.444

## CCOCCc1cccc(C)c1, C11H16O

Harmonic vibrations (cm^-1): 17, 23, 47, 63, 97, 142, 166, 209, 248, 251, 282, 370, 400, 439, 467, 524, 557, 618, 714, 752, 797, 804, 826, 900, 905, 916, 941, 992, 1014, 1019, 1060, 1062, 1064, 1083, 1121, 1159, 1175, 1181, 1188, 1192, 1229, 1273, 1304, 1309, 1325, 1330, 1345, 1390, 1413, 1417, 1452, 1465, 1492, 1497, 1499, 1506, 1509, 1522, 1529, 1538, 1638, 1658, 2972, 2983, 3009, 3014, 3039, 3050, 3054, 3105, 3106, 3127, 3130, 3136, 3151, 3170, 3177, 3198
Zero-point energy: 6.686 eV
Entropy at 298.15 K (vibrations below 60 cm^-1 counted as 60): 478.3 J/(mol K)
Rotational constants (GHz): 2.349, 0.344, 0.316

## CCOCCc1cnon1, C6H10N2O2

Harmonic vibrations (cm^-1): 35, 60, 67, 133, 175, 191, 253, 307, 348, 435, 514, 637, 648, 729, 825, 841, 886, 892, 917, 943, 986, 1018, 1035, 1080, 1104, 1150, 1174, 1192, 1196, 1246, 1280, 1309, 1364, 1389, 1414, 1444, 1455, 1465, 1480, 1494, 1509, 1522, 1539, 1615, 2987, 2994, 3025, 3030, 3052, 3066, 3123, 3133, 3137, 3287
Zero-point energy: 4.472 eV
Entropy at 298.15 K (vibrations below 60 cm^-1 counted as 60): 418.1 J/(mol K)
Rotational constants (GHz): 2.733, 0.712, 0.600